# Deprotonation enthalpies, computed (gas phase, 298.15 K, from a machine-learned potential, ±2 kJ/mol)

## NCc1ccc(C(=O)O)[nH]1

ion formed	atom	deprotonation enthalpy (kJ/mol)
NCc1ccc(C(=O)O)[n-]1	N	1412
NCc1ccc(C(=O)[O-])[nH]1	O	1423

## N#CCC(c1ccccc1)c1ccc(C#N)cc1

ion formed	atom	deprotonation enthalpy (kJ/mol)
N#C[CH-]C(c1ccccc1)c1ccc(C#N)cc1	C	1493

## NCc1ccc2cc(C(=O)O)oc2c1

ion formed	atom	deprotonation enthalpy (kJ/mol)
NCc1ccc2cc(C(=O)[O-])oc2c1	O	1398
[NH-]Cc1ccc2cc(C(=O)O)oc2c1	N	1594